## Conformers, calculated (isolated molecules, atoms numbered as in the SMILES, hydrogens last, ±0.4 kJ/mol)

### CC(=O)Nc1cccc(NCC=O)c1

conformer,shape,energy above the lowest (kJ/mol)
1,C1-C2-N4-C5 178°; C2-N4-C5-C6 -176°; C8-C9-N10-C11 165°; C9-N10-C11-C12 -163°; N10-C11-C12-O13 5°,0.00
2,C1-C2-N4-C5 -177°; C2-N4-C5-C6 -1°; C8-C9-N10-C11 -19°; C9-N10-C11-C12 -161°; N10-C11-C12-O13 7°,6.33
3,C1-C2-N4-C5 -177°; C2-N4-C5-C6 -1°; C8-C9-N10-C11 -161°; C9-N10-C11-C12 160°; N10-C11-C12-O13 -6°,7.08
4,C1-C2-N4-C5 176°; C2-N4-C5-C6 -178°; C8-C9-N10-C11 163°; C9-N10-C11-C12 -68°; N10-C11-C12-O13 -12°,7.80
5,C1-C2-N4-C5 176°; C2-N4-C5-C6 -176°; C8-C9-N10-C11 16°; C9-N10-C11-C12 -80°; N10-C11-C12-O13 153°,8.01

### CC(=O)Nc1cccc(NCCN)c1

conformer,shape,energy above the lowest (kJ/mol)
1,C1-C2-N4-C5 178°; C2-N4-C5-C6 -179°; C8-C9-N10-C11 -19°; C9-N10-C11-C12 -173°; N10-C11-C12-N13 57°,0.00
2,C1-C2-N4-C5 -177°; C2-N4-C5-C6 0°; C8-C9-N10-C11 -20°; C9-N10-C11-C12 -171°; N10-C11-C12-N13 57°,2.91
3,C1-C2-N4-C5 -177°; C2-N4-C5-C6 176°; C8-C9-N10-C11 166°; C9-N10-C11-C12 88°; N10-C11-C12-N13 -171°,6.56
4,C1-C2-N4-C5 -178°; C2-N4-C5-C6 177°; C8-C9-N10-C11 -26°; C9-N10-C11-C12 -62°; N10-C11-C12-N13 -57°,6.85
5,C1-C2-N4-C5 177°; C2-N4-C5-C6 -174°; C8-C9-N10-C11 162°; C9-N10-C11-C12 -67°; N10-C11-C12-N13 176°,7.45

### CC(=O)Nc1cccc(NCCl)c1

conformer,shape,energy above the lowest (kJ/mol)
1,C1-C2-N4-C5 -176°; C2-N4-C5-C6 178°; C8-C9-N10-C11 11°; C9-N10-C11-Cl12 69°,0.00
2,C1-C2-N4-C5 179°; C2-N4-C5-C6 171°; C8-C9-N10-C11 166°; C9-N10-C11-Cl12 -68°,1.23
3,C1-C2-N4-C5 -175°; C2-N4-C5-C6 -3°; C8-C9-N10-C11 175°; C9-N10-C11-Cl12 -68°,2.96
4,C1-C2-N4-C5 -178°; C2-N4-C5-C6 -3°; C8-C9-N10-C11 -10°; C9-N10-C11-Cl12 -69°,5.49

### CC(=O)Nc1cccc(NCO)c1

conformer,shape,energy above the lowest (kJ/mol)
1,C1-C2-N4-C5 173°; C2-N4-C5-C6 -164°; C8-C9-N10-C11 163°; C9-N10-C11-O12 -65°; N10-C11-O12-H24 73°,0.00
2,C1-C2-N4-C5 -179°; C2-N4-C5-C6 -170°; C8-C9-N10-C11 162°; C9-N10-C11-O12 -65°; N10-C11-O12-H24 72°,0.23
3,C1-C2-N4-C5 -177°; C2-N4-C5-C6 176°; C8-C9-N10-C11 -24°; C9-N10-C11-O12 83°; N10-C11-O12-H24 47°,3.02
4,C1-C2-N4-C5 177°; C2-N4-C5-C6 1°; C8-C9-N10-C11 -157°; C9-N10-C11-O12 -82°; N10-C11-O12-H24 -48°,4.97
5,C1-C2-N4-C5 -176°; C2-N4-C5-C6 176°; C8-C9-N10-C11 -10°; C9-N10-C11-O12 -69°; N10-C11-O12-H24 178°,11.44

### CC(=O)OCNc1cccc(C(C)(C)C)c1

conformer,shape,energy above the lowest (kJ/mol)
1,C1-C2-O4-C5 178°; C2-O4-C5-N6 -69°; O4-C5-N6-C7 -62°; C5-N6-C7-C8 -16°; C10-C11-C12-C13 180°,0.00
2,C1-C2-O4-C5 178°; C2-O4-C5-N6 -69°; O4-C5-N6-C7 -64°; C5-N6-C7-C8 -13°; C10-C11-C12-C13 2°,0.33
3,C1-C2-O4-C5 179°; C2-O4-C5-N6 -69°; O4-C5-N6-C7 -64°; C5-N6-C7-C8 -13°; C10-C11-C12-C13 -1°,0.39
4,C1-C2-O4-C5 -176°; C2-O4-C5-N6 167°; O4-C5-N6-C7 -66°; C5-N6-C7-C8 171°; C10-C11-C12-C13 -1°,8.35

### CC(=O)OCNc1cccc(C(F)(F)F)c1

conformer,shape,energy above the lowest (kJ/mol)
1,C1-C2-O4-C5 179°; C2-O4-C5-N6 -70°; O4-C5-N6-C7 -63°; C5-N6-C7-C8 171°; C10-C11-C12-F13 21°,0.00
2,C1-C2-O4-C5 177°; C2-O4-C5-N6 -69°; O4-C5-N6-C7 -63°; C5-N6-C7-C8 -15°; C10-C11-C12-F13 153°,1.33
3,C1-C2-O4-C5 -178°; C2-O4-C5-N6 175°; O4-C5-N6-C7 -65°; C5-N6-C7-C8 170°; C10-C11-C12-F13 -101°,10.30
4,C1-C2-O4-C5 -177°; C2-O4-C5-N6 156°; O4-C5-N6-C7 -66°; C5-N6-C7-C8 168°; C10-C11-C12-F13 -128°,10.42
5,C1-C2-O4-C5 180°; C2-O4-C5-N6 -176°; O4-C5-N6-C7 67°; C5-N6-C7-C8 12°; C10-C11-C12-F13 171°,10.85